Distorted molecules: calculated positions (Å) and forces (eV/Å, ±0.009); atoms in the order of the SMILES, hydrogens last

COC[C@@H]1COC(=O)[C@@H]1NC(C)=O

Energy above the relaxed shape: 10.179 eV

26
positions, forces
C 1.234 -2.695 0.087 5.223 -1.490 -2.131
O 0.476 -1.749 0.471 -8.646 0.593 -0.998
C 0.873 -0.705 1.098 3.641 5.417 1.004
C -0.315 0.549 1.416 5.842 -1.772 0.659
C -1.147 -0.078 2.464 -0.091 -1.890 -2.531
O -2.111 -0.585 1.594 -5.463 -4.827 -0.808
C -2.244 -0.334 0.153 21.007 10.826 24.347
O -2.880 -0.536 -0.601 -18.487 -7.821 -20.001
C -1.119 0.862 0.179 -0.724 -7.448 2.327
N -0.665 0.735 -1.044 8.538 5.119 -5.336
C 0.497 1.706 -1.417 -2.087 2.309 6.976
C 0.895 1.821 -2.779 -11.564 0.748 -3.129
O 0.953 2.553 -0.484 -2.277 -4.541 -4.436
H 1.973 -2.264 -0.780 -1.002 -1.338 1.841
H 1.750 -2.995 0.998 1.259 -0.746 -0.211
H 0.691 -3.531 -0.283 -0.529 -0.516 -0.476
H 1.500 -0.101 0.271 -0.023 -0.881 2.205
H 1.526 -1.178 2.043 -1.261 2.221 -1.637
H 0.230 1.451 1.792 -0.030 -0.944 -0.600
H -0.737 -0.894 3.123 0.109 0.646 -1.127
H -1.684 0.515 3.079 -1.331 2.533 2.095
H -1.492 1.702 0.439 -3.275 6.080 0.900
H -0.931 0.237 -1.845 -1.064 -1.037 -0.313
H 1.767 1.722 -2.942 11.900 -0.564 -1.374
H 0.528 0.963 -3.463 -0.244 1.134 1.221
H 0.533 2.800 -3.331 0.580 -1.812 1.532

N#C[C@@H]1CCC=C[C@H]1c1ccc(Cl)cc1

Energy above the relaxed shape: 10.538 eV

27
positions, forces
N -2.670 -1.660 -0.555 -4.715 -8.677 -5.581
C -2.290 -0.785 -0.044 6.248 8.491 6.309
C -1.273 0.062 0.757 1.184 -6.106 -2.401
C -2.001 0.767 1.691 -3.307 9.556 -0.264
C -1.245 1.695 2.542 5.082 0.907 -0.184
C -0.022 2.174 1.692 0.957 0.725 -0.683
C 0.493 1.712 0.529 -7.943 -5.039 4.404
C -0.264 0.618 -0.248 -4.388 2.783 -0.673
C 0.375 -0.432 -0.979 7.155 0.281 4.362
C 1.881 -0.755 -0.196 -8.643 1.558 -4.631
C 2.343 -1.606 -1.029 12.151 -0.257 14.366
C 2.320 -2.126 -2.105 -1.928 -5.636 -11.651
Cl 3.217 -3.353 -2.914 0.879 -0.067 0.494
C 1.208 -1.788 -2.691 -5.528 -0.320 -8.726
C 0.246 -0.908 -2.224 0.793 0.053 2.230
H -0.673 -0.724 1.440 -0.959 1.065 -1.707
H -2.737 0.292 2.170 -2.506 -2.331 1.765
H -2.656 1.764 1.178 1.098 -3.057 0.299
H -1.529 2.644 2.984 -1.496 -0.257 -0.287
H -0.679 1.253 3.337 -0.038 -0.930 0.984
H 0.526 3.051 2.040 -0.305 -0.135 0.405
H 1.086 2.089 -0.060 6.842 4.552 -4.861
H -0.912 1.096 -1.166 0.980 -0.110 2.306
H 1.993 -0.381 0.726 1.053 0.843 2.971
H 3.460 -2.157 -0.626 -2.020 1.557 0.138
H 0.919 -2.145 -3.817 1.003 0.534 2.704
H -0.630 -0.546 -2.625 -1.652 0.013 -2.085